Calculated vibrations of O[C@@H](Cc1cccs1)[C@H](O)S, C7H10O2S2 (isolated molecules, harmonic)

Frequencies (harmonic, cm-1): 33, 52, 76, 126, 182, 227, 280, 291, 319, 328, 349, 408, 458, 485, 540, 576, 603, 635, 676, 708, 714, 764, 835, 861, 870, 917, 932, 1002, 1058, 1061, 1085, 1097, 1116, 1152, 1212, 1236, 1276, 1292, 1321, 1344, 1386, 1391, 1396, 1444, 1483, 1486, 1581, 2692, 3003, 3058, 3060, 3113, 3209, 3224, 3255, 3802, 3836
Zero-point energy: 4.396 eV
Entropy at 298.15 K (vibrations below 60 cm^-1 counted as 60): 446.6 J/(mol K)
Rotational constants (GHz): 1.448, 0.516, 0.460